# Enthalpies of isomers of C12H11N7OS (calculated, isolated molecules, 298.15 K, ±4 kJ/mol)

| isomer | ΔH relative to the lowest isomer listed (kJ/mol) |
| --- | --- |
| Cc1c(NC(=O)NCc2csnn2)ncc2nccnc12 | 0 |
| CC(=O)Nc1nc(N(C)c2cnsc2)cc2ncnnc12 | 83 |
| CN(c1ccccc1)c1ncnc(OCc2nnns2)n1 | 115 |